Vibrations (calculated, isolated molecules, harmonic)

CC#CC(=O)C(=O)SC, C6H6O2S

Harmonic vibrations (cm^-1): 13, 34, 63, 116, 128, 139, 179, 258, 278, 354, 376, 435, 449, 553, 669, 740, 769, 824, 982, 992, 1050, 1057, 1073, 1280, 1358, 1416, 1470, 1478, 1484, 1488, 1724, 1730, 2295, 3055, 3064, 3132, 3138, 3165, 3167
Zero-point energy: 275 kJ/mol
Entropy at 298.15 K (vibrations below 60 cm^-1 counted as 60): 437.0 J/(mol K)
Rotational constants (GHz): 3.481, 0.667, 0.563

CC(=O)N[C@@H]1CS[C@@H](C(C)C)[C@@H]1B(O)O, C9H18BNO3S

Harmonic vibrations (cm^-1): 22, 59, 68, 78, 100, 103, 126, 162, 188, 205, 213, 228, 248, 262, 302, 317, 352, 386, 413, 465, 507, 518, 540, 558, 594, 624, 637, 659, 692, 720, 751, 832, 840, 858, 914, 932, 949, 964, 974, 997, 1019, 1026, 1044, 1066, 1084, 1094, 1101, 1137, 1153, 1186, 1212, 1222, 1244, 1254, 1270, 1287, 1319, 1336, 1357, 1377, 1386, 1396, 1407, 1412, 1421, 1433, 1480, 1483, 1494, 1494, 1501, 1512, 1518, 1559, 1704, 3012, 3026, 3035, 3051, 3057, 3059, 3064, 3093, 3100, 3109, 3110, 3112, 3127, 3144, 3151, 3564, 3600, 3843
Zero-point energy: 733 kJ/mol
Entropy at 298.15 K (vibrations below 60 cm^-1 counted as 60): 542.2 J/(mol K)
Rotational constants (GHz): 0.805, 0.386, 0.307

CC(=O)N[C@@H]1CS[C@@H](C(C)C)[C@H]1B(O)O, C9H18BNO3S

Harmonic vibrations (cm^-1): 54, 58, 68, 78, 103, 115, 122, 140, 188, 208, 228, 242, 263, 274, 306, 317, 335, 380, 415, 448, 465, 479, 510, 532, 551, 615, 637, 642, 726, 748, 766, 783, 820, 845, 920, 931, 947, 961, 976, 1011, 1028, 1046, 1051, 1064, 1087, 1122, 1130, 1137, 1144, 1171, 1220, 1227, 1240, 1260, 1268, 1307, 1335, 1354, 1365, 1382, 1390, 1407, 1409, 1414, 1427, 1436, 1478, 1491, 1494, 1496, 1508, 1518, 1520, 1560, 1711, 2988, 3014, 3030, 3033, 3038, 3059, 3074, 3105, 3110, 3112, 3116, 3121, 3129, 3140, 3157, 3585, 3637, 3851
Zero-point energy: 734 kJ/mol
Entropy at 298.15 K (vibrations below 60 cm^-1 counted as 60): 542.5 J/(mol K)
Rotational constants (GHz): 0.699, 0.430, 0.336

CC(=O)N[C@@H]1CS[C@H](C(C)C)[C@@H]1B(O)O, C9H18BNO3S

Harmonic vibrations (cm^-1): 37, 48, 64, 79, 83, 85, 108, 138, 154, 176, 199, 231, 244, 267, 294, 329, 342, 368, 404, 437, 445, 456, 494, 512, 607, 641, 648, 673, 697, 723, 754, 773, 815, 867, 904, 934, 952, 964, 980, 989, 1013, 1036, 1060, 1066, 1091, 1108, 1110, 1145, 1158, 1176, 1208, 1214, 1246, 1261, 1277, 1285, 1310, 1326, 1356, 1394, 1397, 1408, 1408, 1422, 1428, 1435, 1481, 1492, 1495, 1500, 1504, 1512, 1518, 1552, 1741, 3015, 3028, 3029, 3042, 3044, 3058, 3059, 3072, 3102, 3107, 3114, 3117, 3141, 3151, 3152, 3617, 3656, 3835
Zero-point energy: 732 kJ/mol
Entropy at 298.15 K (vibrations below 60 cm^-1 counted as 60): 554.7 J/(mol K)
Rotational constants (GHz): 0.875, 0.337, 0.294

CC(=O)C[C@@H](N)CN(C)C, C7H16N2O

Harmonic vibrations (cm^-1): 43, 57, 75, 105, 119, 140, 222, 251, 263, 274, 336, 376, 389, 406, 449, 466, 497, 532, 633, 826, 829, 878, 904, 925, 971, 1003, 1029, 1068, 1079, 1101, 1123, 1164, 1174, 1190, 1216, 1254, 1277, 1308, 1320, 1336, 1386, 1397, 1411, 1437, 1443, 1452, 1468, 1474, 1486, 1490, 1495, 1505, 1510, 1518, 1640, 1771, 2921, 2938, 2943, 2999, 3019, 3046, 3063, 3071, 3078, 3087, 3117, 3127, 3134, 3164, 3498, 3589
Zero-point energy: 612 kJ/mol
Entropy at 298.15 K (vibrations below 60 cm^-1 counted as 60): 457.7 J/(mol K)
Rotational constants (GHz): 3.266, 0.555, 0.532

ClC/C=C/Br, C3H4BrCl

Harmonic vibrations (cm^-1): 79, 145, 232, 303, 407, 700, 746, 816, 931, 964, 1095, 1173, 1259, 1294, 1318, 1490, 1670, 3092, 3154, 3194, 3212
Zero-point energy: 163 kJ/mol
Entropy at 298.15 K (vibrations below 60 cm^-1 counted as 60): 341.0 J/(mol K)
Rotational constants (GHz): 13.536, 0.653, 0.638